Geometry, calculated (isolated molecules, Å, at the energy minimum):

**O=C(/C=C/CF)Cc1cccs1, C9H9FOS**

Rotational constants (GHz): 1.189, 0.474, 0.391

21
O=C(/C=C/CF)Cc1cccs1
O -1.2698 0.0934 2.5136
C -0.4021 0.0087 1.6698
C -0.2878 -1.1542 0.7527
C -1.1554 -2.1634 0.8320
C -1.1202 -3.3731 -0.0293
F -0.0566 -3.3373 -0.9093
C 0.6388 1.1037 1.4946
C 0.6085 1.6794 0.1125
C 1.5261 1.5264 -0.8902
C 1.1436 2.1716 -2.0985
C -0.0624 2.8006 -1.9898
S -0.7342 2.6119 -0.4265
H 0.5103 -1.1629 0.0235
H -1.9514 -2.1139 1.5673
H -2.0376 -3.4513 -0.6154
H -1.0228 -4.2746 0.5781
H 1.6271 0.6703 1.6620
H 0.4565 1.8588 2.2567
H 2.4438 0.9710 -0.7625
H 1.7345 2.1693 -3.0012
H -0.5889 3.3656 -2.7400

**O=C(/C=C\CF)Cc1cccs1, C9H9FOS**

Rotational constants (GHz): 1.746, 0.370, 0.360

21
O=C(/C=C\CF)Cc1cccs1
O -0.1691 0.7245 2.3067
C 0.0349 0.0077 1.3442
C 1.2715 0.1059 0.5445
C 2.2466 0.9764 0.8361
C 2.2455 1.9653 1.9544
F 3.4364 2.6797 1.9057
C -0.9792 -1.0405 0.9155
C -1.4029 -0.8696 -0.5102
C -1.1696 -1.7044 -1.5681
C -1.6878 -1.2063 -2.7955
C -2.3012 0.0034 -2.6450
S -2.2540 0.5377 -1.0191
H 1.3771 -0.5560 -0.3041
H 3.1380 0.9980 0.2212
H 1.4201 2.6699 1.8704
H 2.1774 1.4801 2.9262
H -0.5177 -2.0254 1.0165
H -1.8208 -0.9830 1.6033
H -0.6508 -2.6463 -1.4650
H -1.6126 -1.7218 -3.7399
H -2.7816 0.6045 -3.3977

**CC(=O)Nc1cc(NC[C@H]2CCCN(C(F)F)[C@H](NO)C2)cnn1, C14H22F2N6O2**

Rotational constants (GHz): 0.575, 0.085, 0.079

46
CC(=O)Nc1cc(NC[C@H]2CCCN(C(F)F)[C@H](NO)C2)cnn1
C 0.9497 -7.4934 -0.6512
C 0.4909 -6.0619 -0.5246
O -0.1013 -5.4864 -1.4172
N 0.8290 -5.4722 0.6641
C 0.6070 -4.1588 1.0774
C -0.0582 -3.2097 0.3152
C -0.1985 -1.9464 0.8784
N -0.8766 -0.9570 0.2290
C -0.8252 0.4374 0.6170
C 0.5371 1.1012 0.3896
C 0.9967 1.0403 -1.0686
C 0.1287 1.7755 -2.0828
C -0.1092 3.2394 -1.7422
N -1.0799 3.3969 -0.6548
C -2.1536 4.2402 -0.9257
F -1.7663 5.5057 -1.3280
F -2.8809 3.7708 -1.9739
C -0.6462 3.4056 0.7263
N -0.4674 4.7811 1.2081
O 0.6538 5.3642 0.5323
C 0.5742 2.5209 0.9713
C 0.3604 -1.7675 2.1594
N 0.9826 -2.7292 2.8250
N 1.1146 -3.9355 2.2960
H 1.9418 -7.5032 -1.1013
H 0.2681 -8.0182 -1.3121
H 1.0008 -8.0015 0.3094
H 1.3207 -6.0176 1.3533
H -0.4461 -3.4612 -0.6589
H -1.1194 -1.1525 -0.7261
H -1.1047 0.5195 1.6704
H -1.5938 0.9572 0.0472
H 1.2728 0.5230 0.9561
H 2.0065 1.4577 -1.1095
H 1.0913 -0.0069 -1.3651
H 0.6194 1.7208 -3.0570
H -0.8453 1.2935 -2.1948
H 0.8277 3.7419 -1.4955
H -0.5227 3.7470 -2.6112
H -2.7967 4.3609 -0.0591
H -1.4797 3.0367 1.3356
H -0.1732 4.7468 2.1799
H 0.2275 6.0216 -0.0249
H 1.4617 3.0400 0.6096
H 0.6760 2.4543 2.0577
H 0.3059 -0.8208 2.6764

**CC(=O)Nc1cc(NC[C@H]2CCCN(C(F)F)[C@@H](NO)C2)cnn1, C14H22F2N6O2**

Rotational constants (GHz): 0.568, 0.073, 0.071

46
CC(=O)Nc1cc(NC[C@H]2CCCN(C(F)F)[C@@H](NO)C2)cnn1
C -3.3794 -6.6549 -2.7464
C -2.7709 -5.3424 -2.3190
O -3.4290 -4.4594 -1.8024
N -1.4225 -5.2533 -2.5373
C -0.5585 -4.2053 -2.2197
C -0.9538 -3.0427 -1.5744
C 0.0382 -2.1007 -1.3312
N -0.2411 -0.9402 -0.6602
C 0.6712 0.1860 -0.6572
C 0.1555 1.3069 0.2393
C 0.1452 0.8648 1.7060
C -0.5950 1.8209 2.6420
C 0.2565 2.9654 3.1947
N 1.1264 3.6024 2.2128
C 2.4956 3.5135 2.4024
F 2.8589 4.0943 3.5799
F 2.9649 2.2131 2.5228
C 0.6453 3.7473 0.8537
N 1.2404 4.9476 0.2795
O 0.5824 6.0836 0.8489
C 0.9788 2.5624 -0.0523
C 1.3328 -2.4203 -1.7804
N 1.6316 -3.5597 -2.3896
N 0.6942 -4.4653 -2.6146
H -3.4213 -7.3154 -1.8812
H -2.8107 -7.1470 -3.5323
H -4.3943 -6.4714 -3.0838
H -0.9517 -6.0201 -2.9893
H -1.9813 -2.8993 -1.2808
H -1.2189 -0.7016 -0.6255
H 1.6392 -0.1440 -0.2741
H 0.8339 0.5651 -1.6737
H -0.8822 1.5206 -0.0515
H 1.1721 0.7228 2.0489
H -0.3369 -0.1126 1.7471
H -0.9846 1.2710 3.5002
H -1.4699 2.2237 2.1256
H -0.3961 3.7171 3.6435
H 0.8994 2.5848 3.9864
H 3.0333 3.9817 1.5848
H -0.4393 3.8721 0.9271
H 0.9781 4.9958 -0.6980
H 1.2491 6.4539 1.4315
H 0.8067 2.8478 -1.0947
H 2.0438 2.3351 0.0432
H 2.1640 -1.7440 -1.6506

**COC(=O)c1ccon1, C5H5NO3**

Rotational constants (GHz): 4.776, 1.064, 0.875

14
COC(=O)c1ccon1
C -2.2718 -0.4723 1.6681
O -0.9966 -0.7053 1.0555
C -0.6155 0.2493 0.2130
O -1.2513 1.2413 -0.0428
C 0.7040 -0.0209 -0.4069
C 1.3584 0.8230 -1.3417
C 2.5018 0.1526 -1.6032
O 2.5471 -0.9926 -0.8980
N 1.3997 -1.0994 -0.1370
H -2.2511 0.4524 2.2380
H -2.4376 -1.3232 2.3172
H -3.0460 -0.4079 0.9084
H 1.0113 1.7602 -1.7323
H 3.3477 0.3428 -2.2383

**C#CC[C@H](O)[C@@H](O)CCN, C7H13NO2**

Rotational constants (GHz): 1.918, 0.826, 0.668

23
C#CC[C@H](O)[C@@H](O)CCN
C -2.1098 -2.6213 -0.8655
C -1.2517 -1.9769 -1.4141
C -0.2255 -1.1705 -2.0726
C 0.9342 -0.7751 -1.1653
O 1.7169 -1.9314 -0.9505
C 0.5162 -0.1884 0.1725
O 1.7338 -0.0076 0.8858
C -0.2651 1.1094 0.0402
C -0.7472 1.6516 1.3786
N 0.3911 1.9996 2.2422
H -2.8562 -3.2047 -0.3871
H -0.6860 -0.2734 -2.4879
H 0.1939 -1.7316 -2.9076
H 1.5274 -0.0161 -1.6909
H 2.2981 -1.7216 -0.2121
H -0.1066 -0.9306 0.6858
H 1.5282 0.5729 1.6364
H -1.1412 0.9366 -0.5877
H 0.3589 1.8558 -0.4608
H -1.3211 0.8771 1.8890
H -1.4201 2.4973 1.2108
H 0.0748 2.2244 3.1755
H 0.8569 2.8245 1.8852